A distorted molecule, calculated positions (Å), displacements from the relaxed shape (Å), forces (eV/Å, ±0.009) and work on the way back, half of force times distance (eV). Atoms in the order of the SMILES, hydrogens last

C#C/C=C(\C)c1ccc([N+](=O)[O-])cc1

atom x y z dx dy dz Fx Fy Fz work
C1 3.550 -3.067 -1.519 0.003 0.003 -0.006 -3.632 2.201 1.444 0.006
C2 2.520 -2.429 -1.152 -0.026 0.025 0.081 6.493 -4.290 -2.691 0.247
C3 1.356 -1.788 -0.999 0.012 -0.025 -0.079 -2.672 2.977 2.690 0.159
C4 1.330 -0.635 -0.219 0.032 -0.054 0.053 -0.433 0.236 -1.466 0.052
C5 2.597 0.093 0.249 0.059 -0.011 0.031 -2.312 -0.582 -1.772 0.092
C6 0.023 0.059 0.030 0.028 0.001 0.025 -0.830 -1.550 -2.530 0.044
C7 -0.173 0.917 1.042 -0.008 0.042 -0.089 0.374 1.828 4.706 0.173
C8 -1.399 1.455 1.472 -0.012 -0.009 0.049 -0.089 -0.851 -2.743 0.063
C9 -2.436 1.208 0.566 0.015 -0.033 0.001 -1.119 2.224 3.998 0.043
N10 -3.754 1.844 0.846 -0.009 -0.019 -0.015 3.752 3.127 4.359 0.079
O11 -4.587 1.725 0.064 0.083 0.086 -0.031 -4.194 -1.125 -3.591 0.167
O12 -3.829 2.664 1.824 -0.008 0.097 -0.034 0.470 -1.845 -1.189 0.071
C13 -2.361 0.462 -0.518 -0.033 0.002 0.055 2.135 -2.173 -2.519 0.107
C14 -1.128 -0.129 -0.805 -0.027 -0.005 0.043 1.284 -0.749 -0.675 0.030
H15 4.417 -3.637 -1.734 -0.012 -0.026 0.021 0.127 -0.008 0.030 0.000
H16 0.416 -2.276 -1.236 -0.008 -0.022 -0.027 0.182 0.053 -0.202 -0.001
H17 3.466 -0.293 -0.184 0.043 0.062 0.028 1.220 -0.861 -0.464 0.007
H18 2.598 0.029 1.271 -0.021 -0.003 -0.033 0.474 -0.125 2.655 0.049
H19 2.536 1.120 -0.014 0.013 -0.043 0.026 -0.196 0.977 -0.240 0.025
H20 0.600 1.116 1.799 -0.067 0.074 0.000 0.170 -0.194 -0.713 0.013
H21 -1.565 2.084 2.315 -0.042 0.000 0.020 0.162 0.181 0.410 -0.001
H22 -3.145 0.324 -1.209 0.030 -0.005 0.019 -0.897 0.014 -0.350 0.017
H23 -0.974 -0.724 -1.735 0.013 -0.018 0.015 -0.468 0.536 0.850 0.001

Sum of the work: 1.444 eV. Energy above the relaxed shape: 1.442 eV